Bond dissociation enthalpies (computed, isolated molecules, 298.15 K, machine-learned potential, ±0.5 kcal/mol)

C#Cc1ccc(C=O)cc1

bond: radicals formed | bond dissociation enthalpy (kcal/mol)
- C-C: [C]#C + O=Cc1cc[c]cc1 | 139.6
- C-H: [C]#Cc1ccc(C=O)cc1 + [H] | 131.9
- C-H: C#Cc1[c]cc(C=O)cc1 + [H] | 114.2
- C-H: C#Cc1c[c]c(C=O)cc1 + [H] | 113.6
- C-C: C#Cc1cc[c]cc1 + [CH]=O | 99.1
- C-H: C#Cc1ccc([C]=O)cc1 + [H] | 91.1

C#Cc1ccc(CO)cc1

- C-C: [C]#C + OCc1cc[c]cc1 | 139.3
- C-H: [C]#Cc1ccc(CO)cc1 + [H] | 129.9
- C-H: C#Cc1[c]cc(CO)cc1 + [H] | 113.9
- C-H: C#Cc1c[c]c(CO)cc1 + [H] | 112.2
- O-H: C#Cc1ccc(C[O])cc1 + [H] | 104.5
- C-C: C#Cc1cc[c]cc1 + [CH2]O | 98.7
- C-H: C#Cc1ccc([CH]O)cc1 + [H] | 81.2
- C-O: C#Cc1ccc([CH2])cc1 + [OH] | 79.5

C#Cc1ccc(N(C)C)cc1

- C-C: [C]#C + CN(C)c1cc[c]cc1 | 141.6
- C-H: [C]#Cc1ccc(N(C)C)cc1 + [H] | 124.9
- C-H: C#Cc1[c]cc(N(C)C)cc1 + [H] | 113.4
- C-H: C#Cc1c[c]c(N(C)C)cc1 + [H] | 111.4
- C-N: C#Cc1cc[c]cc1 + C[N]C | 95.4
- C-H: C#Cc1ccc(N([CH2])C)cc1 + [H] | 90.1
- C-N: C#Cc1ccc([N]C)cc1 + [CH3] | 69.3

C#Cc1ccc(NC(C)=O)cc1

- C-C: [C]#C + CC(=O)Nc1cc[c]cc1 | 140.7
- C-H: [C]#Cc1ccc(NC(C)=O)cc1 + [H] | 129.0
- C-H: C#Cc1[c]cc(NC(C)=O)cc1 + [H] | 113.9
- C-H: C#Cc1c[c]c(NC(C)=O)cc1 + [H] | 113.1
- C-N: C#Cc1cc[c]cc1 + CC([NH])=O | 110.1
- C-H: C#Cc1ccc(NC([CH2])=O)cc1 + [H] | 97.9
- N-H: C#Cc1ccc([N]C(C)=O)cc1 + [H] | 95.4
- C-C: C#Cc1ccc(N[C]=O)cc1 + [CH3] | 88.1
- C-N: C#Cc1ccc([NH])cc1 + C[C]=O | 81.9

C#Cc1ccc(OC(F)(F)F)cc1

- C-C: [C]#C + FC(F)(F)Oc1cc[c]cc1 | 139.6
- C-H: [C]#Cc1ccc(OC(F)(F)F)cc1 + [H] | 130.9
- C-F: C#Cc1ccc(O[C](F)F)cc1 + [F] | 126.8
- C-H: C#Cc1[c]cc(OC(F)(F)F)cc1 + [H] | 114.3
- C-H: C#Cc1c[c]c(OC(F)(F)F)cc1 + [H] | 114.1
- C-O: C#Cc1cc[c]cc1 + [O]C(F)(F)F | 110.1
- C-O: C#Cc1ccc([O])cc1 + F[C](F)F | 79.4

C#Cc1ccc(ON=O)cc1

- C-C: [C]#C + O=NOc1cc[c]cc1 | 140.2
- C-H: [C]#Cc1ccc(ON=O)cc1 + [H] | 130.4
- C-H: C#Cc1[c]cc(ON=O)cc1 + [H] | 114.2
- C-H: C#Cc1c[c]c(ON=O)cc1 + [H] | 114.1
- C-O: C#Cc1cc[c]cc1 + [O]N=O | 73.1
- N-O: C#Cc1ccc([O])cc1 + [N]=O | 17.9

C#Cc1ccc(OS(=O)(=O)O)cc1

- C-C: [C]#C + O=S(=O)(O)Oc1cc[c]cc1 | 140.0
- C-H: [C]#Cc1ccc(OS(=O)(=O)O)cc1 + [H] | 132.1
- C-H: C#Cc1c[c]c(OS(=O)(=O)O)cc1 + [H] | 115.5
- C-H: C#Cc1[c]cc(OS(=O)(=O)O)cc1 + [H] | 114.6
- O-H: C#Cc1ccc(OS([O])(=O)=O)cc1 + [H] | 109.2
- C-O: C#Cc1cc[c]cc1 + [O]S(=O)(=O)O | 101.5
- O-S: C#Cc1ccc(O[S](=O)=O)cc1 + [OH] | 92.3
- O-S: C#Cc1ccc([O])cc1 + O=[S](=O)O | 59.0

C#Cc1ccc(P(=O)(OC)OC)cc1

- C-C: [C]#C + COP(=O)(OC)c1cc[c]cc1 | 139.5
- C-H: [C]#Cc1ccc(P(=O)(OC)OC)cc1 + [H] | 131.6
- C-H: C#Cc1[c]cc(P(=O)(OC)OC)cc1 + [H] | 114.1
- C-H: C#Cc1c[c]c(P(=O)(OC)OC)cc1 + [H] | 113.4
- O-P: C#Cc1ccc([P](=O)OC)cc1 + C[O] | 109.4
- C-P: C#Cc1cc[c]cc1 + CO[P](=O)OC | 103.6
- C-H: C#Cc1ccc(P(=O)(O[CH2])OC)cc1 + [H] | 99.3
- C-O: C#Cc1ccc(P([O])(=O)OC)cc1 + [CH3] | 90.7